## Conformers of C/C(Cl)=C/OC(F)(F)F, calculated (gas phase, atoms numbered as in the SMILES, hydrogens last, ±0.004 eV)

conformer	shape	ΔE (eV)
1	C2-C4-O5-C6 -166°; C4-O5-C6-F7 -61°	0.000
2	C2-C4-O5-C6 -1°; C4-O5-C6-F7 -180°	0.271